**Enthalpies of homolysis, calculated (gas phase, 298.15 K, from a machine-learned potential, ±2 kJ/mol)**

COC1CC(C(N)=O)OC1=O:

bond	radicals formed	enthalpy of homolysis (kJ/mol)
N-H	COC1CC(C([NH])=O)OC1=O + [H]	483
C-N	COC1CC([C]=O)OC1=O + [NH2]	431
C-H	COC1[CH]C(C(N)=O)OC1=O + [H]	422
C-H	[CH2]OC1CC(C(N)=O)OC1=O + [H]	409
C-H	COC1C[C](C(N)=O)OC1=O + [H]	381
C-C	COC1C[CH]OC1=O + N[C]=O	363
C-O	[CH3] + NC(=O)C1CC([O])C(=O)O1	359
C-H	CO[C]1CC(C(N)=O)OC1=O + [H]	357
C-O	C[O] + NC(=O)C1C[CH]C(=O)O1	329

C=CC1CCOS1:

bond	radicals formed	enthalpy of homolysis (kJ/mol)
C-H	[CH]=CC1CCOS1 + [H]	467
C-H	C=[C]C1CCOS1 + [H]	452
C-H	C=CC1[CH]COS1 + [H]	414
C-H	C=CC1C[CH]OS1 + [H]	399
C-C	[CH]=C + [CH]1CCOS1	385
C-H	C=C[C]1CCOS1 + [H]	331

CC(C)(C)c1cc(C(=O)O)c(CO)o1:

bond	radicals formed	enthalpy of homolysis (kJ/mol)
C-H	CC(C)(C)c1[c]c(C(=O)O)c(CO)o1 + [H]	505
C-C	CC(C)(C)c1c[c]c(CO)o1 + O=[C]O	490
O-H	CC(C)(C)c1cc(C([O])=O)c(CO)o1 + [H]	466
C-O	CC(C)(C)c1cc([C]=O)c(CO)o1 + [OH]	466
C-C	CC(C)(C)c1cc(C(=O)O)[c]o1 + [CH2]O	465
C-C	C[C](C)C + O=C(O)c1c[c]oc1CO	465
O-H	CC(C)(C)c1cc(C(=O)O)c(C[O])o1 + [H]	453
C-H	[CH2]C(C)(C)c1cc(C(=O)O)c(CO)o1 + [H]	431
C-O	[CH2]c1oc(C(C)(C)C)cc1C(=O)O + [OH]	326
C-C	[CH3] + C[C](C)c1cc(C(=O)O)c(CO)o1	318
C-H	CC(C)(C)c1cc(C(=O)O)c([CH]O)o1 + [H]	315

C#CCC1CC=CCC1:

bond	radicals formed	enthalpy of homolysis (kJ/mol)
C-H	[C]#CCC1CC=CCC1 + [H]	557
C-C	[C]#C + [CH2]C1CC=CCC1	526
C-H	C#CCC1CC=[C]CC1 + [H]	458
C-H	C#CCC1C[C]=CCC1 + [H]	458
C-H	C#CCC1[CH]CC=CC1 + [H]	415
C-H	C#CC[C]1CC=CCC1 + [H]	411
C-H	C#C[CH]C1CC=CCC1 + [H]	375
C-H	C#CCC1[CH]C=CCC1 + [H]	354
C-H	C#CCC1C[CH]C=CC1 + [H]	352
C-C	C#C[CH2] + [CH]1CC=CCC1	328

NC(=O)c1ccc(CO)cc1:

bond	radicals formed	enthalpy of homolysis (kJ/mol)
C-H	NC(=O)c1[c]cc(CO)cc1 + [H]	481
C-H	NC(=O)c1c[c]c(CO)cc1 + [H]	472
N-H	[NH]C(=O)c1ccc(CO)cc1 + [H]	462
O-H	NC(=O)c1ccc(C[O])cc1 + [H]	439
C-C	N[C]=O + OCc1cc[c]cc1	422
C-C	NC(=O)c1cc[c]cc1 + [CH2]O	416
C-N	[NH2] + O=[C]c1ccc(CO)cc1	410
C-H	NC(=O)c1ccc([CH]O)cc1 + [H]	343
C-O	[CH2]c1ccc(C(N)=O)cc1 + [OH]	338

C=CCNC(=O)CC1CC1:

bond	radicals formed	enthalpy of homolysis (kJ/mol)
C-H	[CH]=CCNC(=O)CC1CC1 + [H]	465
C-H	C=CCNC(=O)CC1[CH]C1 + [H]	457
C-H	C=[C]CNC(=O)CC1CC1 + [H]	456
N-H	C=CC[N]C(=O)CC1CC1 + [H]	452
C-H	C=CCNC(=O)C[C]1CC1 + [H]	444
C-N	C=CC[NH] + O=[C]CC1CC1	407
C-C	[CH2]C(=O)NCC=C + [CH]1CC1	400
C-C	[CH]=C + [CH2]NC(=O)CC1CC1	391
C-H	C=CCNC(=O)[CH]C1CC1 + [H]	387
C-C	C=CCN[C]=O + [CH2]C1CC1	357
C-N	[CH2]C=C + [NH]C(=O)CC1CC1	341
C-H	C=C[CH]NC(=O)CC1CC1 + [H]	330

COC(=O)c1ccc2c(C)c[nH]c2c1:

bond	radicals formed	enthalpy of homolysis (kJ/mol)
C-H	COC(=O)c1ccc2c(C)[c][nH]c2c1 + [H]	498
C-H	COC(=O)c1[c]c2[nH]cc(C)c2cc1 + [H]	479
C-H	COC(=O)c1[c]cc2c(C)c[nH]c2c1 + [H]	477
C-H	COC(=O)c1c[c]c2c(C)c[nH]c2c1 + [H]	474
C-C	COC(=O)c1ccc2[c]c[nH]c2c1 + [CH3]	463
C-C	CO[C]=O + Cc1c[nH]c2c[c]ccc12	457
C-O	C[O] + Cc1c[nH]c2cc([C]=O)ccc12	418
C-H	[CH2]OC(=O)c1ccc2c(C)c[nH]c2c1 + [H]	414
N-H	COC(=O)c1ccc2c(c1)[N]C=C2C + [H]	381
C-H	[CH2]c1c[nH]c2cc(C(=O)OC)ccc12 + [H]	374
C-O	[CH3] + Cc1c[nH]c2cc(C([O])=O)ccc12	363

NCNC(=O)NCC1CC1:

bond	radicals formed	enthalpy of homolysis (kJ/mol)
C-H	NCNC(=O)NCC1[CH]C1 + [H]	456
C-H	NCNC(=O)NC[C]1CC1 + [H]	451
N-H	NCNC(=O)[N]CC1CC1 + [H]	430
N-H	NC[N]C(=O)NCC1CC1 + [H]	430
N-H	[NH]CNC(=O)NCC1CC1 + [H]	428
C-N	[NH]CN + O=[C]NCC1CC1	395
C-N	NCN[C]=O + [NH]CC1CC1	395
C-H	N[CH]NC(=O)NCC1CC1 + [H]	391
C-C	[CH2]NC(=O)NCN + [CH]1CC1	390
C-H	NCNC(=O)N[CH]C1CC1 + [H]	389
C-N	[NH]C(=O)NCN + [CH2]C1CC1	370
C-N	[CH2]N + [NH]C(=O)NCC1CC1	365
C-N	[NH2] + [CH2]NC(=O)NCC1CC1	350